Computed proton affinities (isolated molecules, 298.15 K, from a machine-learned potential, ±0.5 kcal/mol)

**O=C(Cc1cccs1)NCc1ccco1**

ion formed: atom; proton affinity (kcal/mol)
- [OH+]=C(Cc1cccs1)NCc1ccco1: O; 217.7

**COC(=O)c1c(NO)ccc(C(CO)OC)c1CN**

- COC(=O)c1c(NO)ccc(C(CO)OC)c1C[NH3+]: N; 240.4
- COC(=O)c1c([NH2+]O)ccc(C(CO)OC)c1CN: N; 218.4

**CCSCC(F)(F)F**

- CC[SH+]CC(F)(F)F: S; 191.3

**C=CCN=CCC=O**

- C=CC[NH+]=CCC=O: N; 226.8

**CN(C)CC(=N)S(C)=O**

- C[NH+](C)CC(=N)S(C)=O: N; 227.1
- CN(C)CC(=[NH2+])S(C)=O: N; 219.8

**CC(=O)NC1CC(Br)CO1**

- CC(=[OH+])NC1CC(Br)CO1: O; 216.1

**CC(=O)CNC(=O)CCl**

- CC(=O)CNC(=[OH+])CCl: O; 208.9

**COc1cc(Cl)on1**

- COc1cc(Cl)o[nH+]1: N; 205.1
- C[OH+]c1cc(Cl)on1: O; 169.4

**C=Cc1cccc(C=C)n1**

- C=Cc1cccc(C=C)[nH+]1: N; 227.5